Bond dissociation enthalpies (calculated, gas phase, 298.15 K, ±0.5 kcal/mol)

**FCNc1cccc(Br)c1**

bond: radicals formed, bond dissociation enthalpy (kcal/mol)
C-N: [CH2]F + [NH]c1cccc(Br)c1, 81.3
C-Br: FCNc1c[c]ccc1 + [Br], 82.1
N-H: FC[N]c1cccc(Br)c1 + [H], 92.7
C-H: F[CH]Nc1cccc(Br)c1 + [H], 98.8
C-N: [NH]CF + Brc1c[c]ccc1, 102.1
C-F: [F] + [CH2]Nc1cccc(Br)c1, 109.1
C-H: FCNc1c[c]cc(Br)c1 + [H], 112.7
C-H: FCNc1[c]ccc(Br)c1 + [H], 113.5
C-H: FCNc1[c]c(Br)ccc1 + [H], 114.2
C-H: FCNc1cc[c]c(Br)c1 + [H], 115.0

**FCNc1cccc(C2CC2)c1**

C-N: [CH2]F + [NH]c1cccc(C2CC2)c1, 80.5
N-H: FC[N]c1cccc(C2CC2)c1 + [H], 91.8
C-H: FCNc1cccc([C]2CC2)c1 + [H], 97.6
C-H: F[CH]Nc1cccc(C2CC2)c1 + [H], 98.4
C-N: [NH]CF + [c]1cccc(C2CC2)c1, 101.8
C-H: FCNc1cccc(C2[CH]C2)c1 + [H], 108.9
C-F: [F] + [CH2]Nc1cccc(C2CC2)c1, 109.2
C-H: FCNc1[c]c(C2CC2)ccc1 + [H], 112.2
C-H: FCNc1c[c]cc(C2CC2)c1 + [H], 112.5
C-C: FCNc1c[c]ccc1 + [CH]1CC1, 112.5
C-H: FCNc1cc[c]c(C2CC2)c1 + [H], 113.0
C-H: FCNc1[c]ccc(C2CC2)c1 + [H], 113.3